Distorted molecules, computed forces (eV/Å, ±0.009) and positions (Å). Atoms in the order of the SMILES, hydrogens last

**CC(=O)O/C=N/Cc1ccc(Cl)cc1**

Energy above the relaxed shape: 2.824 eV

atom Fx Fy Fz x y z
C1 0.000 0.008 0.008 2.307 3.248 -3.098
C2 -0.040 0.054 0.013 1.445 3.110 -1.885
O3 0.028 -0.025 -0.013 0.692 3.933 -1.447
O4 -0.003 -0.062 0.057 1.630 1.874 -1.324
C5 -0.020 0.024 0.000 0.880 1.570 -0.216
N6 -0.054 -0.120 -0.029 1.048 0.447 0.318
C7 -0.420 0.125 0.211 0.220 0.167 1.480
C8 6.323 -0.724 -3.286 -0.591 -1.090 1.282
C9 1.442 -0.307 -0.837 -0.075 -2.173 0.574
C10 0.070 -0.124 -0.078 -0.812 -3.342 0.430
C11 -0.484 -1.442 -0.385 -2.074 -3.425 1.004
Cl12 -0.002 -0.176 -0.077 -2.997 -4.880 0.828
C13 -2.747 -6.440 -1.383 -2.610 -2.358 1.709
C14 -5.601 11.564 7.485 -1.736 -1.444 1.678
H15 0.007 -0.005 0.002 3.344 3.062 -2.832
H16 0.004 -0.004 -0.011 2.014 2.500 -3.831
H17 -0.005 0.006 -0.005 2.192 4.244 -3.510
H18 0.007 -0.015 -0.004 0.194 2.354 0.095
H19 -0.054 -0.044 -0.014 0.893 0.026 2.329
H20 -0.069 -0.040 0.029 -0.451 0.997 1.726
H21 0.078 -0.160 -0.105 0.904 -2.093 0.123
H22 -0.014 0.023 0.017 -0.416 -4.183 -0.120
H23 0.212 0.497 0.105 -3.596 -2.437 2.142
H24 1.343 -2.615 -1.699 -2.279 -0.356 2.384

**COc1ccc(C2=C[C@H](S(C)(=O)=O)C2)cc1**

Energy above the relaxed shape: 1.700 eV

atom Fx Fy Fz x y z
C1 -2.269 -3.326 -1.659 1.330 -5.189 -0.036
O2 -0.230 -0.137 0.540 0.687 -4.415 0.908
C3 -1.121 0.655 1.664 0.622 -3.092 0.716
C4 1.818 -0.556 -3.786 -0.062 -2.366 1.756
C5 -1.183 1.778 3.034 -0.167 -1.030 1.537
C6 -2.074 1.961 2.909 0.397 -0.339 0.460
C7 -0.922 -1.985 -0.123 0.309 1.140 0.381
C8 -0.431 -0.837 1.470 -0.287 2.130 1.072
C9 1.967 1.192 -0.767 0.058 3.185 0.124
S10 1.154 -1.794 -3.794 -1.238 4.130 -0.614
C11 0.743 -0.061 1.754 -2.448 2.846 -1.079
O12 -0.803 1.263 1.092 -1.788 4.936 0.400
O13 -0.892 -0.642 2.383 -0.733 4.686 -1.893
C14 0.058 1.729 -2.295 0.717 2.004 -0.735
C15 2.406 6.552 -4.581 0.927 -1.126 -0.465
C16 2.080 -7.527 -1.531 1.103 -2.392 -0.369
H17 1.877 0.342 0.075 2.327 -4.928 -0.181
H18 0.472 2.333 -0.421 1.209 -6.314 0.287
H19 0.375 0.199 1.413 0.844 -5.152 -1.077
H20 -0.843 -0.754 1.725 -0.478 -2.914 2.521
H21 0.576 -0.254 -1.250 -0.680 -0.482 2.384
H22 0.016 -0.110 -0.048 -0.801 2.196 2.021
H23 -0.569 -0.838 -0.420 0.763 3.990 0.493
H24 -0.859 0.157 -0.631 -3.181 3.466 -1.534
H25 -0.350 0.412 0.426 -1.987 2.122 -1.771
H26 0.578 0.436 -1.359 -2.857 2.392 -0.121
H27 0.608 -0.152 1.721 0.242 1.903 -1.785
H28 -0.302 0.108 0.074 1.801 2.106 -0.892
H29 -0.713 -1.207 1.041 1.398 -0.541 -1.338
H30 -1.169 1.061 1.343 1.693 -2.968 -1.177

**CS(=O)(=O)/C=C\C(=O)CF**

Energy above the relaxed shape: 0.219 eV

atom Fx Fy Fz x y z
C1 0.893 -0.573 -1.576 -0.726 1.362 -1.678
S2 -1.083 -0.176 -1.184 0.572 0.155 -1.425
O3 0.851 0.273 0.475 1.410 0.661 -0.394
O4 -0.262 0.291 0.963 1.088 -0.237 -2.718
C5 1.167 0.732 1.800 -0.297 -1.218 -0.753
C6 -1.211 -1.029 -2.115 -0.178 -1.570 0.547
C7 -0.804 1.421 -0.440 0.594 -0.958 1.626
O8 1.347 -0.898 0.962 1.492 -1.542 2.134
C9 0.959 0.883 1.317 0.190 0.409 2.124
F10 -0.257 -0.002 -0.379 -0.901 0.938 1.488
H11 -0.261 0.069 0.438 -0.180 2.167 -2.190
H12 0.039 0.064 0.514 -1.421 0.954 -2.425
H13 -0.245 0.233 0.383 -1.156 1.624 -0.736
H14 -0.759 -0.843 -0.822 -0.822 -1.781 -1.460
H15 0.209 0.310 0.220 -0.685 -2.509 0.793
H16 -0.814 -0.648 0.047 1.065 1.099 2.006
H17 0.234 -0.108 -0.602 -0.065 0.344 3.204

**CC(=O)/C=C\C=C/NC(C)=O**

Energy above the relaxed shape: 1.257 eV

atom Fx Fy Fz x y z
C1 -0.150 -2.422 0.624 1.767 3.403 2.624
C2 -1.488 -1.199 -0.046 1.113 2.719 1.464
O3 0.590 -0.349 0.549 0.631 3.320 0.513
C4 -1.861 3.774 -5.661 0.970 1.194 1.652
C5 -0.945 -2.850 0.517 0.475 0.393 0.679
C6 0.117 -0.088 -0.339 -0.176 0.682 -0.578
C7 0.958 1.684 1.909 -0.735 -0.210 -1.449
N8 0.350 -5.047 0.565 -0.890 -1.501 -1.227
C9 0.098 2.751 2.728 -1.366 -2.454 -2.234
C10 0.248 -0.699 -4.862 -1.461 -3.833 -1.677
O11 -0.081 -0.571 -0.938 -1.782 -2.011 -3.263
H12 0.115 2.113 -0.220 1.747 4.427 2.502
H13 0.037 0.294 0.385 2.782 2.997 2.643
H14 0.546 0.211 -0.727 1.236 3.106 3.564
H15 2.347 -2.257 4.578 1.408 0.799 2.417
H16 0.285 2.150 -0.443 0.451 -0.751 0.959
H17 0.108 0.798 -0.124 -0.223 1.690 -0.893
H18 -0.564 0.864 -1.452 -1.175 0.072 -2.347
H19 -0.576 0.894 -1.108 -0.474 -1.958 -0.386
H20 1.644 -0.428 1.698 -0.667 -4.088 -1.078
H21 -0.374 0.598 1.574 -1.358 -4.476 -2.630
H22 -1.403 -0.219 0.795 -2.400 -4.007 -1.260